# Conformers (computed, isolated molecules, atoms numbered as in the SMILES, hydrogens last, ±0.004 eV)

## NC/C=C\C=N\CF

| conformer | shape | relative energy (eV) |
| --- | --- | --- |
| 1 | H9-N1-C2-C3 68°; N1-C2-C3-C4 -124°; C3-C4-C5-N6 -179°; C5-N6-C7-F8 0° | 0.000 |
| 2 | H9-N1-C2-C3 -61°; N1-C2-C3-C4 -118°; C3-C4-C5-N6 -179°; C5-N6-C7-F8 0° | 0.007 |
| 3 | H9-N1-C2-C3 -60°; N1-C2-C3-C4 -130°; C3-C4-C5-N6 -178°; C5-N6-C7-F8 0° | 0.060 |
| 4 | H9-N1-C2-C3 55°; N1-C2-C3-C4 82°; C3-C4-C5-N6 -26°; C5-N6-C7-F8 0° | 0.060 |
| 5 | H9-N1-C2-C3 68°; N1-C2-C3-C4 -129°; C3-C4-C5-N6 -178°; C5-N6-C7-F8 131° | 0.145 |

17
NC/C=C\C=N\CF conformer 1, 0.000 eV
N 0.2231 -1.1537 -2.8709
C 0.8409 -1.0540 -1.5479
C -0.1020 -1.6107 -0.5287
C -0.5720 -0.9948 0.5662
C -0.2504 0.3661 0.9723
N -0.7401 0.8351 2.0537
C -0.4320 2.1682 2.4345
F 0.4058 2.8460 1.5543
H -0.5670 -0.5254 -2.9320
H 0.8789 -0.8764 -3.5884
H 1.7365 -1.6782 -1.5612
H 1.1604 -0.0436 -1.2833
H -0.4378 -2.6198 -0.7362
H -1.2525 -1.5185 1.2247
H 0.3995 0.9671 0.3414
H 0.0659 2.1537 3.4026
H -1.3571 2.7388 2.4988

17
NC/C=C\C=N\CF conformer 2, 0.007 eV
N 2.6453 1.3871 -0.8052
C 1.7104 0.3064 -1.1253
C 0.3183 0.7806 -1.4222
C -0.8078 0.4829 -0.7561
C -0.8955 -0.4063 0.3937
N -2.0306 -0.6249 0.9349
C -2.1094 -1.4892 2.0593
F -0.8923 -2.0214 2.4706
H 2.7256 2.0229 -1.5883
H 2.2860 1.9307 -0.0311
H 2.1040 -0.2205 -1.9956
H 1.7224 -0.4034 -0.3018
H 0.2393 1.4673 -2.2591
H -1.7481 0.9189 -1.0678
H 0.0100 -0.8693 0.7775
H -2.7597 -2.3276 1.8143
H -2.5178 -0.9341 2.9023

17
NC/C=C\C=N\CF conformer 3, 0.060 eV
N 2.9158 0.6588 -0.9047
C 1.4827 0.5587 -1.1906
C 0.7199 1.4109 -0.2253
C -0.3420 1.0623 0.5133
C -0.9538 -0.2589 0.5344
N -1.9894 -0.4630 1.2516
C -2.5748 -1.7570 1.2717
F -1.9289 -2.7006 0.4794
H 3.2208 1.6195 -0.9964
H 3.4422 0.1247 -1.5834
H 1.2233 0.8806 -2.2076
H 1.1959 -0.4866 -1.1042
H 1.0757 2.4330 -0.1413
H -0.8107 1.7937 1.1582
H -0.5148 -1.0558 -0.0605
H -2.5616 -2.1337 2.2931
H -3.6002 -1.6867 0.9123

17
NC/C=C\C=N\CF conformer 4, 0.060 eV
N 2.2657 -0.1182 0.3478
C 1.5117 -0.9517 -0.5901
C 0.4276 -1.7823 0.0414
C -0.8103 -1.3682 0.3557
C -1.3597 -0.0302 0.1349
N -0.6255 1.0113 0.0592
C -1.2350 2.2767 -0.1696
F -2.6168 2.2393 -0.2956
H 2.6493 -0.6896 1.0898
H 1.6136 0.5298 0.7731
H 1.0776 -0.2881 -1.3354
H 2.2143 -1.6086 -1.1012
H 0.6746 -2.8122 0.2759
H -1.5008 -2.0824 0.7869
H -2.4431 0.0436 0.0534
H -1.0054 2.9353 0.6667
H -0.8379 2.6956 -1.0929

## C1C[C@H]2[C@H](CN1)CNCO[C@H]1CCN[C@@H]21

| conformer | shape | relative energy (eV) |
| --- | --- | --- |
| 1 | C15 on C3 equatorial; C7 on C4 equatorial | 0.000 |
| 2 | differs in other angles | 0.045 |
| 3 | differs in other angles | 0.082 |
| 4 | C15 on C3 equatorial; C7 on C4 equatorial | 0.100 |
| 5 | C15 on C3 equatorial; C7 on C4 equatorial | 0.102 |